Geometry (calculated, isolated molecules, Å, at the energy minimum)

26
C8H15BrF2
C -1.7997 1.0053 -0.9375
H -2.6264 0.6398 -0.3294
H -2.3666 -1.5905 -1.5718
H -0.0144 0.7732 -3.0383
Br -1.5868 -1.6804 1.0872
F 2.8239 1.3566 2.2560
H 1.2834 1.2072 3.4983
H -2.2093 1.3923 -1.8707
C 1.3060 -0.4325 2.0566
H 0.6809 -1.0786 2.6720
H 1.1349 0.8961 0.3940
C -0.8042 -0.1109 -1.2384
F 2.7323 -0.0939 3.8885
C -0.2124 -0.7183 0.0453
C 1.9768 0.5566 2.9651
C 0.4761 0.2590 0.9845
H -0.2720 0.9054 1.4465
C 0.3594 0.4504 -2.0669
C -1.4834 -1.1980 -2.0703
H -1.3260 1.8359 -0.4142
H 1.1236 -0.3096 -2.2383
H 2.0856 -1.0482 1.6046
H 0.8289 1.3108 -1.5939
H 0.4774 -1.5139 -0.2375
H -1.7875 -0.7852 -3.0324
H -0.8006 -2.0285 -2.2589
SMILES: CC(C)(C)[C@H](Br)CCC(F)F

30
C9H19BrO
H -1.1076 2.2217 -0.7096
H -3.0980 -0.9463 -0.6699
H 1.3656 -1.6359 0.9837
O 3.9394 0.1169 2.1472
Br -0.5989 -2.4357 -0.9151
C -1.7314 -0.2846 -2.9869
H -3.6246 0.6226 -1.2857
H -1.9162 2.2470 -2.2701
H -2.0690 -1.3183 -2.9819
C -0.3445 -0.4748 -0.8943
C -2.8165 0.1012 -0.7717
H -2.4809 0.3198 -3.4986
C 1.3179 -0.5464 1.0340
H 2.1005 -0.1620 0.3774
H -0.0602 1.0226 0.5923
C 1.5949 -0.0933 2.4602
H -0.1972 1.8642 -2.1829
H 3.0526 -1.6102 2.8838
H 0.5420 -0.3426 -1.5156
H 3.0824 -0.2365 4.0037
H 0.8383 -0.5051 3.1329
H -2.7236 0.5320 0.2250
H 1.5281 0.9954 2.5277
C 2.9576 -0.5221 2.9558
H 4.8055 -0.1732 2.4349
C -0.0395 -0.0686 0.5386
C -1.1572 1.7327 -1.6806
H -0.8306 -0.4349 1.1961
H -0.8047 -0.2323 -3.5614
C -1.5241 0.2464 -1.5690
SMILES: CC(C)(C)[C@H](Br)CCCCO

34
C14H18BrN
H -2.8290 1.6604 1.9209
H 1.4055 1.1913 -0.1309
C 1.3458 -2.3301 -2.3055
H 1.7698 -0.9464 2.0071
H 2.4956 -0.6533 -1.6483
H 0.2743 -2.6873 1.3897
C 0.4760 -3.3545 -1.9247
C 1.1932 0.7901 0.8624
C -0.3167 0.7045 1.0161
H -0.7082 -0.1312 0.4366
C 1.8194 -1.4445 -1.3504
C -2.5976 1.7514 0.8619
H -1.1489 1.3150 -1.4503
C 1.9168 -0.5540 1.0017
Br -0.6948 0.1561 2.8766
H -0.7436 3.0478 2.4806
C 1.4423 -1.5595 -0.0102
N -0.4241 -5.0124 -3.7026
H -3.1562 2.5970 0.4602
H -1.5385 3.0166 -1.2027
H 1.6436 -2.2381 -3.3398
C -0.6366 3.1976 1.4067
H -1.2401 4.0598 1.1222
C 0.0933 -3.4856 -0.5897
H 0.1327 2.4850 -1.1069
H -2.9431 0.8468 0.3584
H 2.9865 -0.3812 0.8715
H -0.5780 -4.2817 -0.3020
C -0.0217 -4.2727 -2.9074
C -0.8924 2.2039 -0.8713
C 0.5768 -2.5908 0.3553
H 0.4049 3.4368 1.1927
C -1.1028 1.9693 0.6308
H 1.5959 1.4937 1.5912
SMILES: CC(C)(C)[C@H](Br)CCc1ccc(C#N)cc1

32
C12H18BrN
C -3.3397 1.7771 -0.5925
C -2.8459 0.4878 -0.4489
H 3.4668 0.3337 0.9033
C -1.6164 -1.2428 0.9146
H -2.9618 -0.2261 -1.2543
H 0.8874 1.0537 -1.7670
H -0.5661 -1.2956 -0.9521
H 0.0476 -2.4339 0.2396
C 2.9840 0.6596 -0.0152
H 1.9550 -2.4601 -1.1012
H -2.5665 3.1372 2.2431
H 2.5084 1.6236 0.1739
H 0.7886 -0.6155 -2.3436
H -3.8384 2.0704 -1.5077
C -0.3264 -1.4187 0.1060
H -2.3346 -1.9943 0.5834
H 2.2810 0.2920 -2.5350
H 0.3438 0.5832 0.5331
C 2.6347 -1.7243 -0.6713
C -2.2103 0.1255 0.7373
C 1.4380 0.1166 -1.8668
C 1.9622 -0.3651 -0.5068
Br 1.3394 -0.7882 2.3102
H 3.7528 0.8047 -0.7744
H -1.4155 -1.4236 1.9696
H -1.6229 0.8844 2.6643
N -3.2444 2.7198 0.3501
C -2.1103 1.1023 1.7233
C 0.7640 -0.4192 0.4560
C -2.6369 2.3675 1.4850
H 2.9934 -2.1016 0.2858
H 3.4893 -1.6302 -1.3418
SMILES: CC(C)(C)[C@H](Br)CCc1ccncc1